**Torsional energies of FC(F)(F)c1ccc([C@@H]2O[C@@H]2Br)cc1 (computed, gas phase, the rest relaxed at each angle, atoms numbered as in the SMILES, hydrogens last, ±0.1 kcal/mol)**

| C7-C8-C9-O10 angle (degrees) | torsional energy (kcal/mol) |
| --- | --- |
| 0 | 0.0 |
| 30 | 0.9 |
| 60 | 4.1 |
| 90 | 4.9 |
| 120 | 2.7 |
| 150 | 1.0 |
| 180 | 0.0 |
| 210 | 0.8 |
| 240 | 3.9 |
| 270 | 4.9 |
| 300 | 2.5 |
| 330 | 1.0 |